Reaction energies (calculated, isolated molecules, 298.15 K, machine-learned potential, ±0.03 eV)

| reaction | type | heat of reaction (eV) | Gibbs energy of reaction (eV) | log10 K |
| --- | --- | --- | --- | --- |
| acetylene, C#C + C=CCC(=O)OCC = C#CCOC(=O)CC=C + methane, C | reverse of the exchange of groups with methane | -0.099 | -0.101 | 1.7 |
| CC(=O)COC(C)=O + COC(=O)CO = COC(=O)C(O)C(=O)COC(C)=O + methane, C | reverse of the exchange of groups with methane | -0.151 | 0.013 | -0.2 |
| N#CCOC(Cl)CCl + hydrogen chloride, Cl = N#CCOCCCl + chlorine, ClCl | reverse of the chlorination of a saturated carbon | 1.395 | 1.359 | -23.0 |
| CC1CCCC(S)C1 + formamide, NC=O = NC(=O)C1CCCC(S)C1 + methane, C | reverse of the exchange of groups with methane | -0.332 | -0.254 | 4.3 |
| Nc1ccc(Cl)cn1 + hydrogen bromide, Br = Nc1ccc(Br)cn1 + hydrogen chloride, Cl | reverse of the exchange of bromine for chlorine | -0.056 | -0.057 | 1.0 |